Acidities, calculated (gas phase, 298.15 K, from a machine-learned potential, ±0.6 kcal/mol)

CC(=O)NCOC(=O)C(N)O

ion formed: atom, deprotonation enthalpy (kcal/mol)
- CC(=O)[N-]COC(=O)C(N)O: N, 342.2
- CC(=O)NCOC(=O)C(N)[O-]: O, 347.9
- CC(=O)NCOC(=O)[C-](N)O: C, 361.3
- [CH2-]C(=O)NCOC(=O)C(N)O: C, 362.7
- CC(=O)NCOC(=O)C([NH-])O: N, 371.8

CC(=O)NCOC(=O)C(N)OC(C)=O

- CC(=O)[N-]COC(=O)C(N)OC(C)=O: N, 347.1
- [CH2-]C(=O)OC(N)C(=O)OCNC(C)=O: C, 352.2
- CC(=O)NCOC(=O)[C-](N)OC(C)=O: C, 360.8
- [CH2-]C(=O)NCOC(=O)C(N)OC(C)=O: C, 364.6

CC(=O)NCOC(=O)C(N)S(C)(=O)=O

- CC(=O)NCOC(=O)[C-](N)S(C)(=O)=O: C, 338.5
- CC(=O)[N-]COC(=O)C(N)S(C)(=O)=O: N, 339.4
- [CH2-]S(=O)(=O)C(N)C(=O)OCNC(C)=O: C, 352.7
- [CH2-]C(=O)NCOC(=O)C(N)S(C)(=O)=O: C, 357.2

CC(=O)NCOC(=O)C(N)[N+](=O)[O-]

- CC(=O)NCOC(=O)[C-](N)[N+](=O)[O-]: C, 335.9
- CC(=O)[N-]COC(=O)C(N)[N+](=O)[O-]: N, 342.4
- [CH2-]C(=O)NCOC(=O)C(N)[N+](=O)[O-]: C, 362.9